## Calculated bond dissociation enthalpies (gas phase, 298.15 K, ±0.5 kcal/mol)

### C=C(C1CO1)C1CO1

{"bond": "C-H", "radicals_formed": "[CH]=C(C1CO1)C1CO1 + [H]", "bond_dissociation_enthalpy_kcal_per_mol": 113.5}
{"bond": "C-C", "radicals_formed": "C=[C]C1CO1 + [CH]1CO1", "bond_dissociation_enthalpy_kcal_per_mol": 105.3}
{"bond": "C-H", "radicals_formed": "C=C(C1[CH]O1)C1CO1 + [H]", "bond_dissociation_enthalpy_kcal_per_mol": 104.5}
{"bond": "C-H", "radicals_formed": "C=C([C]1CO1)C1CO1 + [H]", "bond_dissociation_enthalpy_kcal_per_mol": 93.8}

### Cc1coc(S)n1

{"bond": "C-H", "radicals_formed": "Cc1[c]oc(S)n1 + [H]", "bond_dissociation_enthalpy_kcal_per_mol": 121.8}
{"bond": "C-C", "radicals_formed": "[CH3] + Sc1n[c]co1", "bond_dissociation_enthalpy_kcal_per_mol": 112.0}
{"bond": "C-S", "radicals_formed": "Cc1co[c]n1 + [SH]", "bond_dissociation_enthalpy_kcal_per_mol": 93.5}
{"bond": "C-H", "radicals_formed": "[CH2]c1coc(S)n1 + [H]", "bond_dissociation_enthalpy_kcal_per_mol": 90.9}
{"bond": "S-H", "radicals_formed": "Cc1coc([S])n1 + [H]", "bond_dissociation_enthalpy_kcal_per_mol": 79.4}

### CCCCC(C)C(C)=O

{"bond": "C-H", "radicals_formed": "[CH2]CCCC(C)C(C)=O + [H]", "bond_dissociation_enthalpy_kcal_per_mol": 101.4}
{"bond": "C-H", "radicals_formed": "[CH2]C(CCCC)C(C)=O + [H]", "bond_dissociation_enthalpy_kcal_per_mol": 101.3}
{"bond": "C-H", "radicals_formed": "CCC[CH]C(C)C(C)=O + [H]", "bond_dissociation_enthalpy_kcal_per_mol": 99.2}
{"bond": "C-H", "radicals_formed": "CC[CH]CC(C)C(C)=O + [H]", "bond_dissociation_enthalpy_kcal_per_mol": 99.1}
{"bond": "C-H", "radicals_formed": "C[CH]CCC(C)C(C)=O + [H]", "bond_dissociation_enthalpy_kcal_per_mol": 98.5}
{"bond": "C-H", "radicals_formed": "[CH2]C(=O)C(C)CCCC + [H]", "bond_dissociation_enthalpy_kcal_per_mol": 96.1}
{"bond": "C-C", "radicals_formed": "[CH2]CC + [CH2]C(C)C(C)=O", "bond_dissociation_enthalpy_kcal_per_mol": 89.9}
{"bond": "C-C", "radicals_formed": "[CH3] + [CH2]CCC(C)C(C)=O", "bond_dissociation_enthalpy_kcal_per_mol": 89.3}
{"bond": "C-C", "radicals_formed": "[CH2]C + [CH2]CC(C)C(C)=O", "bond_dissociation_enthalpy_kcal_per_mol": 88.7}
{"bond": "C-H", "radicals_formed": "CCCC[C](C)C(C)=O + [H]", "bond_dissociation_enthalpy_kcal_per_mol": 88.5}
{"bond": "C-C", "radicals_formed": "CCCCC(C)[C]=O + [CH3]", "bond_dissociation_enthalpy_kcal_per_mol": 84.2}
{"bond": "C-C", "radicals_formed": "C[CH]CCCC + C[C]=O", "bond_dissociation_enthalpy_kcal_per_mol": 81.9}
{"bond": "C-C", "radicals_formed": "CCCC[CH]C(C)=O + [CH3]", "bond_dissociation_enthalpy_kcal_per_mol": 80.6}
{"bond": "C-C", "radicals_formed": "[CH2]CCC + C[CH]C(C)=O", "bond_dissociation_enthalpy_kcal_per_mol": 79.5}

### Nc1cc[nH]c1NO

{"bond": "C-H", "radicals_formed": "Nc1[c]c[nH]c1NO + [H]", "bond_dissociation_enthalpy_kcal_per_mol": 119.3}
{"bond": "C-H", "radicals_formed": "Nc1c[c][nH]c1NO + [H]", "bond_dissociation_enthalpy_kcal_per_mol": 119.1}
{"bond": "C-N", "radicals_formed": "[NH2] + ONc1[c]cc[nH]1", "bond_dissociation_enthalpy_kcal_per_mol": 107.7}
{"bond": "C-N", "radicals_formed": "Nc1[c][nH]cc1 + [NH]O", "bond_dissociation_enthalpy_kcal_per_mol": 85.4}
{"bond": "N-H", "radicals_formed": "[NH]c1cc[nH]c1NO + [H]", "bond_dissociation_enthalpy_kcal_per_mol": 82.6}
{"bond": "N-H", "radicals_formed": "NC1=C(NO)[N]C=C1 + [H]", "bond_dissociation_enthalpy_kcal_per_mol": 78.2}
{"bond": "O-H", "radicals_formed": "Nc1cc[nH]c1N[O] + [H]", "bond_dissociation_enthalpy_kcal_per_mol": 70.5}
{"bond": "N-H", "radicals_formed": "Nc1cc[nH]c1[N]O + [H]", "bond_dissociation_enthalpy_kcal_per_mol": 65.1}
{"bond": "N-O", "radicals_formed": "[NH]c1[nH]ccc1N + [OH]", "bond_dissociation_enthalpy_kcal_per_mol": 34.8}

### C#CCOC=C

{"bond": "C-H", "radicals_formed": "[C]#CCOC=C + [H]", "bond_dissociation_enthalpy_kcal_per_mol": 133.3}
{"bond": "C-C", "radicals_formed": "[C]#C + [CH2]OC=C", "bond_dissociation_enthalpy_kcal_per_mol": 120.2}
{"bond": "C-H", "radicals_formed": "[CH]=COCC#C + [H]", "bond_dissociation_enthalpy_kcal_per_mol": 112.8}
{"bond": "C-H", "radicals_formed": "C#CCO[C]=C + [H]", "bond_dissociation_enthalpy_kcal_per_mol": 110.3}
{"bond": "C-O", "radicals_formed": "C#CC[O] + [CH]=C", "bond_dissociation_enthalpy_kcal_per_mol": 101.0}
{"bond": "C-H", "radicals_formed": "C#C[CH]OC=C + [H]", "bond_dissociation_enthalpy_kcal_per_mol": 87.0}
{"bond": "C-O", "radicals_formed": "C#C[CH2] + C=C[O]", "bond_dissociation_enthalpy_kcal_per_mol": 51.1}

### ONCN(O)C1CC1

{"bond": "C-H", "radicals_formed": "ONCN(O)C1[CH]C1 + [H]", "bond_dissociation_enthalpy_kcal_per_mol": 110.0}
{"bond": "C-H", "radicals_formed": "ONCN(O)[C]1CC1 + [H]", "bond_dissociation_enthalpy_kcal_per_mol": 103.0}
{"bond": "C-H", "radicals_formed": "ON[CH]N(O)C1CC1 + [H]", "bond_dissociation_enthalpy_kcal_per_mol": 96.0}
{"bond": "N-H", "radicals_formed": "O[N]CN(O)C1CC1 + [H]", "bond_dissociation_enthalpy_kcal_per_mol": 83.7}
{"bond": "C-N", "radicals_formed": "O[N]CNO + [CH]1CC1", "bond_dissociation_enthalpy_kcal_per_mol": 80.0}
{"bond": "O-H", "radicals_formed": "[O]N(CNO)C1CC1 + [H]", "bond_dissociation_enthalpy_kcal_per_mol": 76.2}
{"bond": "O-H", "radicals_formed": "[O]NCN(O)C1CC1 + [H]", "bond_dissociation_enthalpy_kcal_per_mol": 75.6}
{"bond": "C-N", "radicals_formed": "[NH]O + [CH2]N(O)C1CC1", "bond_dissociation_enthalpy_kcal_per_mol": 68.3}
{"bond": "C-N", "radicals_formed": "[CH2]NO + O[N]C1CC1", "bond_dissociation_enthalpy_kcal_per_mol": 65.3}
{"bond": "N-O", "radicals_formed": "[OH] + [NH]CN(O)C1CC1", "bond_dissociation_enthalpy_kcal_per_mol": 64.0}
{"bond": "N-O", "radicals_formed": "ONC[N]C1CC1 + [OH]", "bond_dissociation_enthalpy_kcal_per_mol": 59.1}